**Conformers (computed, isolated molecules, atoms numbered as in the SMILES, hydrogens last, ±0.004 eV)**

**C1CC[C@@]23CCCC[C@H]2OCN[C@H]3C1**

conformer	shape	relative energy (eV)
1	differs in other angles	0.000
2	differs in other angles	0.242

**CC(=O)c1ccc(C(N)=O)nn1**

conformer	shape	relative energy (eV)
1	C1-C2-C4-C5 -180°; C6-C7-C8-N9 180°; C7-C8-N9-H18 180°	0.000
2	C1-C2-C4-C5 1°; C6-C7-C8-N9 -180°; C7-C8-N9-H18 -1°	0.287

**C[Si](C)(C)c1ccc(CCO)s1**

conformer	shape	relative energy (eV)
1	C1-Si2-C5-C6 121°; C7-C8-C9-C10 92°; C8-C9-C10-O11 -61°; C9-C10-O11-H28 56°	0.000
2	C1-Si2-C5-C6 125°; C7-C8-C9-C10 -97°; C8-C9-C10-O11 -66°; C9-C10-O11-H28 62°	0.018
3	C1-Si2-C5-C6 -1°; C7-C8-C9-C10 94°; C8-C9-C10-O11 180°; C9-C10-O11-H28 180°	0.069
4	C1-Si2-C5-C6 119°; C7-C8-C9-C10 91°; C8-C9-C10-O11 -179°; C9-C10-O11-H28 -68°	0.075
5	C1-Si2-C5-C6 0°; C7-C8-C9-C10 77°; C8-C9-C10-O11 -69°; C9-C10-O11-H28 170°	0.089

**CO[C@@H]1C[C@@H]2CNC[C@@H](CO[C@@]3(F)C[C@H](N)[C@@]3(C#N)SC)[C@@H]2C1**

conformer	shape	relative energy (eV)
1	C1-O2-C3-C4 -171°; C8-C9-C10-O11 178°; C9-C10-O11-C12 97°; C10-O11-C12-F13 -67°; C14-C15-N16-H42 72°; C4 on C5 equatorial; C10 on C9 axial; C23 on C22 axial	0.000
2	C1-O2-C3-C4 -171°; C8-C9-C10-O11 58°; C9-C10-O11-C12 178°; C10-O11-C12-F13 -70°; C14-C15-N16-H42 -52°; C4 on C5 equatorial; C10 on C9 axial; C23 on C22 axial; hydrogen bond N7-H···O11 2.29 Å	0.013
3	C1-O2-C3-C4 -78°; C8-C9-C10-O11 72°; C9-C10-O11-C12 149°; C10-O11-C12-F13 -72°; C14-C15-N16-H42 -43°; C4 on C5 equatorial; C10 on C9 axial; C23 on C22 axial	0.014
4	C1-O2-C3-C4 -77°; C8-C9-C10-O11 -58°; C9-C10-O11-C12 -175°; C10-O11-C12-F13 -67°; C14-C15-N16-H42 -169°; C4 on C5 equatorial; C10 on C9 axial; C23 on C22 axial	0.063
5	C1-O2-C3-C4 -171°; C8-C9-C10-O11 -57°; C9-C10-O11-C12 -168°; C10-O11-C12-F13 -65°; C14-C15-N16-H42 -52°; C4 on C5 equatorial; C10 on C9 axial; C23 on C22 axial	0.078

**CC[C@@H](C)OC(=O)COC**

conformer	shape	relative energy (eV)
1	C1-C2-C3-C4 177°; C2-C3-O5-C6 155°; C3-O5-C6-O7 -1°; O5-C6-C8-O9 -179°; C6-C8-O9-C10 -74°	0.000
2	C1-C2-C3-C4 177°; C2-C3-O5-C6 155°; C3-O5-C6-O7 0°; O5-C6-C8-O9 177°; C6-C8-O9-C10 74°	0.001
3	C1-C2-C3-C4 180°; C2-C3-O5-C6 107°; C3-O5-C6-O7 0°; O5-C6-C8-O9 -179°; C6-C8-O9-C10 -74°	0.019
4	C1-C2-C3-C4 64°; C2-C3-O5-C6 154°; C3-O5-C6-O7 -1°; O5-C6-C8-O9 176°; C6-C8-O9-C10 74°	0.027
5	C1-C2-C3-C4 -180°; C2-C3-O5-C6 158°; C3-O5-C6-O7 0°; O5-C6-C8-O9 27°; C6-C8-O9-C10 71°	0.030

**CC[C@@]12CNCC[C@@]1(C(N)=O)NCC[C@@H]2[C@@](O)(Cl)n1cncn1**

conformer	shape	relative energy (eV)
1	C1-C2-C3-C4 48°; C7-C8-C9-N10 84°; C8-C9-N10-H36 9°; C14-C15-C16-O17 -65°; C15-C16-O17-H44 -18°; hydrogen bond O17-H···O11 1.62 Å	0.000
2	C1-C2-C3-C4 49°; C7-C8-C9-N10 103°; C8-C9-N10-H36 -6°; C14-C15-C16-O17 -59°; C15-C16-O17-H44 -141°; hydrogen bond O17-H···N23 1.97 Å	0.323
3	C1-C2-C3-C4 74°; C7-C8-C9-N10 86°; C8-C9-N10-H36 19°; C14-C15-C16-O17 -157°; C15-C16-O17-H44 67°; C2 on C3 axial; C15 on C3 equatorial; C9 on C8 axial; N12 on C8 equatorial; C2 on C3 axial; C4 on C3 equatorial; C7 on C8 equatorial; C9 on C8 axial; C16 on C15 axial; hydrogen bond O17-H···O11 1.68 Å	0.371
4	C1-C2-C3-C4 76°; C7-C8-C9-N10 66°; C8-C9-N10-H36 -179°; C14-C15-C16-O17 -56°; C15-C16-O17-H44 -59°; C2 on C3 axial; C15 on C3 equatorial; C9 on C8 axial; N12 on C8 equatorial; C2 on C3 axial; C4 on C3 equatorial; C7 on C8 equatorial; C9 on C8 axial; C16 on C15 axial; hydrogen bond O17-H···O11 1.63 Å	0.394
5	C1-C2-C3-C4 72°; C7-C8-C9-N10 95°; C8-C9-N10-H36 178°; C14-C15-C16-O17 -59°; C15-C16-O17-H44 -141°; C2 on C3 axial; C15 on C3 equatorial; C9 on C8 axial; N12 on C8 equatorial; C2 on C3 axial; C4 on C3 equatorial; C7 on C8 equatorial; C9 on C8 axial; C16 on C15 axial; hydrogen bond O17-H···N23 1.93 Å	0.462